Calculated proton affinities (gas phase, 298.15 K, ±0.6 kcal/mol)

c1nncc2c1CCS2:

ion formed: atom, proton affinity (kcal/mol)
- c1[nH+]ncc2c1CCS2: N, 227.3
- c1n[nH+]cc2c1CCS2: N, 224.8
- c1nncc2c1CC[SH+]2: S, 185.4

CNS(=O)(=O)c1cccc(C(F)(F)F)c1:

- CNS(=O)(=[OH+])c1cccc(C(F)(F)F)c1: O, 192.9

COC(=O)c1cc(O)nc(N(C)C)c1:

- COC(=O)c1cc(O)[nH+]c(N(C)C)c1: N, 226.6
- COC(=O)c1cc(O)nc([NH+](C)C)c1: N, 221.0
- COC(=[OH+])c1cc(O)nc(N(C)C)c1: O, 203.7
- COC(=O)c1cc([OH2+])nc(N(C)C)c1: O, 184.6
- C[OH+]C(=O)c1cc(O)nc(N(C)C)c1: O, 183.8

COC(=O)C1CC1C=CCN:

- COC(=O)C1CC1C=CC[NH3+]: N, 230.5
- COC(=[OH+])C1CC1C=CCN: O, 204.3

FC(F)(F)Oc1cccc(-c2ccccc2)c1:

- FC(F)(F)[OH+]c1cccc(-c2ccccc2)c1: O, 167.3

CCNC(=O)OCc1ccccc1:

- CCNC(=[OH+])OCc1ccccc1: O, 214.1
- CCNC(=O)[OH+]Cc1ccccc1: O, 189.2